One bond to hydrogen stretched or pressed: computed positions (Å) and forces (eV/Å, ±0.009); atoms in the order of the SMILES, hydrogens last

molecule            bond    relaxed length (Å)  length (Å)  force on H, away from its neighbour (eV/Å)  energy above the relaxed shape (eV)
CSC(=O)CC(=O)C(F)F  C8–H16  1.088               1.305       -4.001                                      0.535

## CSC(=O)CC(=O)C(F)F

Positions:
C1 0.326 1.096 2.944
S2 1.464 0.718 1.605
C3 0.335 -0.076 0.517
O4 -0.839 -0.226 0.766
C5 0.968 -0.576 -0.768
C6 -0.086 -1.151 -1.686
O7 -0.089 -2.296 -2.052
C8 -1.207 -0.208 -2.144
F9 -0.785 1.080 -2.052
F10 -1.503 -0.456 -3.433
H11 -0.453 1.763 2.591
H12 -0.116 0.181 3.324
H13 0.912 1.581 3.719
H14 1.482 0.253 -1.256
H15 1.693 -1.355 -0.543
H16 -2.279 -0.351 -1.413

Forces:
C1 0.003 0.018 0.006
S2 0.025 0.006 0.002
C3 -0.061 -0.003 0.009
O4 0.048 0.004 0.042
C5 -0.031 0.011 -0.011
C6 -0.170 -0.048 0.079
O7 0.015 0.037 -0.004
C8 -2.958 -0.261 1.820
F9 -0.161 -0.221 0.011
F10 -0.024 0.066 0.273
H11 -0.008 0.001 -0.006
H12 -0.002 -0.014 0.005
H13 0.005 -0.004 0.000
H14 0.009 0.011 -0.003
H15 0.007 -0.013 -0.002
H16 3.305 0.410 -2.218